Proton affinities of C#CCC(O)CC1CC1 (computed, gas phase, 298.15 K, ±2 kJ/mol)

ion formed           atom  proton affinity (kJ/mol)
C#CCC([OH2+])CC1CC1  O     832.3